**Vibrations, calculated (isolated molecules, harmonic)**

S[C@H]1C[C@@H]2CCCC[C@H]2[C@H]1/C=C\c1ccccn1, C16H21NS

Frequencies (harmonic, cm-1): 25, 29, 54, 68, 106, 125, 148, 188, 219, 240, 262, 307, 319, 351, 362, 372, 404, 414, 452, 471, 489, 511, 566, 626, 634, 661, 693, 747, 755, 770, 801, 811, 832, 850, 860, 885, 890, 904, 925, 937, 956, 971, 983, 998, 1002, 1011, 1016, 1054, 1069, 1069, 1079, 1094, 1114, 1119, 1136, 1141, 1166, 1169, 1196, 1222, 1229, 1235, 1245, 1268, 1276, 1282, 1295, 1311, 1317, 1326, 1331, 1337, 1342, 1362, 1374, 1378, 1388, 1405, 1406, 1446, 1476, 1488, 1492, 1494, 1497, 1506, 1511, 1609, 1636, 1693, 2672, 2973, 3002, 3013, 3017, 3020, 3024, 3045, 3067, 3069, 3070, 3073, 3079, 3096, 3113, 3143, 3163, 3168, 3187, 3201, 3214
Zero-point energy: 211.6 kcal/mol
Entropy at 298.15 K (vibrations below 60 cm^-1 counted as 60): 534.3 J/(mol K)
Rotational constants (GHz): 0.690, 0.220, 0.184

NNc1cc(C(F)(F)F)ccc1CCCc1ccccc1, C16H17F3N2

Frequencies (harmonic, cm-1): 10, 14, 40, 45, 77, 94, 112, 131, 147, 184, 205, 229, 263, 272, 305, 306, 336, 348, 401, 412, 417, 450, 479, 484, 507, 532, 550, 578, 605, 627, 641, 666, 688, 709, 732, 747, 753, 767, 795, 823, 839, 866, 890, 916, 924, 930, 965, 988, 993, 1007, 1008, 1013, 1022, 1050, 1073, 1093, 1104, 1122, 1156, 1171, 1172, 1185, 1200, 1202, 1203, 1212, 1231, 1279, 1293, 1304, 1315, 1328, 1338, 1353, 1366, 1376, 1386, 1399, 1470, 1478, 1485, 1492, 1500, 1524, 1533, 1560, 1629, 1634, 1651, 1664, 1686, 3030, 3038, 3049, 3071, 3084, 3108, 3169, 3170, 3175, 3185, 3193, 3206, 3214, 3238, 3468, 3537, 3583
Zero-point energy: 192.4 kcal/mol
Entropy at 298.15 K (vibrations below 60 cm^-1 counted as 60): 583.9 J/(mol K)
Rotational constants (GHz): 0.567, 0.183, 0.162

C#Cc1ccc(CN)nn1, C7H7N3

Frequencies (harmonic, cm-1): 40, 87, 132, 193, 255, 265, 361, 391, 425, 509, 538, 572, 649, 656, 669, 710, 778, 835, 855, 877, 988, 1012, 1060, 1072, 1115, 1160, 1180, 1229, 1262, 1308, 1368, 1413, 1465, 1507, 1585, 1628, 1666, 2176, 3035, 3077, 3208, 3223, 3464, 3510, 3598
Zero-point energy: 81.6 kcal/mol
Entropy at 298.15 K (vibrations below 60 cm^-1 counted as 60): 393.4 J/(mol K)
Rotational constants (GHz): 4.923, 0.719, 0.639

C=CN(C)CCl, C4H8ClN

Frequencies (harmonic, cm-1): 86, 130, 221, 228, 318, 412, 440, 565, 628, 712, 826, 842, 962, 988, 1035, 1116, 1152, 1197, 1299, 1324, 1351, 1409, 1448, 1471, 1494, 1503, 1527, 1691, 3020, 3104, 3114, 3142, 3176, 3185, 3190, 3272
Zero-point energy: 73.7 kcal/mol
Entropy at 298.15 K (vibrations below 60 cm^-1 counted as 60): 348.4 J/(mol K)
Rotational constants (GHz): 4.898, 1.733, 1.555